Reaction thermochemistry, computed (gas phase, 298.15 K, ±3 kJ/mol):

reaction                                                                               type                                                       ΔH (kJ/mol)  Gibbs energy of reaction (kJ/mol)
O=C(NC[N+](=O)[O-])NC(Cl)[N+](=O)[O-] + Cl = O=C(NC[N+](=O)[O-])NC[N+](=O)[O-] + ClCl  reverse of the chlorination of a saturated carbon          97.0         95.9
NCNC(=O)NC[N+](=O)[O-] + 2 O = O=C(NC[N+](=O)[O-])NC[N+](=O)[O-] + 3 [H][H]            reverse of the reduction of the nitro group with hydrogen  446.8        433.3
COc1cc(C(F)(F)F)nc(S(=O)(=O)CCl)n1 + Cl = COc1cc(C(F)(F)F)nc(S(C)(=O)=O)n1 + ClCl      reverse of the chlorination of a saturated carbon          91.9         88.2
CS(=O)(=O)c1nc(OCCl)cc(C(F)(F)F)n1 + Cl = COc1cc(C(F)(F)F)nc(S(C)(=O)=O)n1 + ClCl      reverse of the chlorination of a saturated carbon          112.7        109.0
Cc1cc2cccc(C=O)c2[nH]1 + [H][H] = Cc1cc2cccc(CO)c2[nH]1                                reverse of the loss of hydrogen from the alcohol           -45.8        -11.1
Cc1cc2cccc(C(O)Cl)c2[nH]1 + Cl = Cc1cc2cccc(CO)c2[nH]1 + ClCl                          reverse of the chlorination of a saturated carbon          136.4        133.5